# Geometry of CC(=O)N[C@@H]1C[C@H]1SC[C@@H]1CCSCC[C@@H]1C=O, C13H21NO2S2, calculated (isolated molecules, Å, at the energy minimum)

Rotational constants (GHz): 0.451, 0.257, 0.197

39
CC(=O)N[C@@H]1C[C@H]1SC[C@@H]1CCSCC[C@@H]1C=O
C 0.24 1.32 2.09
H -0.22 -1.19 -3.44
O 0.44 1.88 -1.24
H -2.51 -0.46 0.58
C -0.22 -1.23 -2.35
H 1.33 2.90 3.21
H 1.17 0.79 1.94
C 2.40 3.21 -1.59
C 1.50 -1.31 -0.22
H -2.80 -3.79 0.77
S -1.21 0.35 2.37
C -0.88 -1.87 0.69
H 1.99 3.67 -2.48
C 0.35 2.62 2.84
H 2.55 -1.44 0.04
C 0.13 2.63 1.37
H 1.82 3.78 0.85
C 1.26 2.66 -0.77
H -1.28 -2.38 1.58
H -0.17 -0.20 -2.00
C -1.50 -1.92 -1.87
H 0.90 -1.52 1.82
H 3.00 3.93 -1.05
O -3.81 -2.99 -0.76
C -1.43 -2.64 -0.53
C -1.43 -0.44 0.75
H 0.90 -3.02 0.91
H -0.48 2.91 3.47
H 3.02 2.38 -1.90
H 1.31 -0.24 -0.30
C 0.64 -1.97 0.85
C -2.79 -3.18 -0.15
H -2.31 -1.19 -1.85
H -0.86 2.89 1.00
H -0.79 -3.53 -0.64
H -1.00 0.22 -0.00
N 1.21 3.05 0.53
S 1.34 -2.01 -1.89
H -1.80 -2.67 -2.61